Isomers (computed, isolated molecules, 298.15 K):

C10H18OSSi (±0.2 kcal/mol):

| isomer | enthalpy above the lowest of these (kcal/mol) |
| --- | --- |
| C[S@@](=O)[C@H]1C=C[C@@H]([Si](C)(C)C)C=C1 | 0.4 |
| C[S@@](=O)[C@H]1C=C[C@H]([Si](C)(C)C)C=C1 | 0.0 |

C7H10ClN5S (±0.6 kcal/mol):

| isomer | enthalpy above the lowest of these (kcal/mol) |
| --- | --- |
| CS[C@@]1(Cl)Nc2nn(/C=C/CN)nc21 | 48.0 |
| NN[C@@H]1CC[C@H]2Nc3nnsc3[C@@]12Cl | 0.0 |

C12H17N5O (±0.8 kcal/mol):

| isomer | enthalpy above the lowest of these (kcal/mol) |
| --- | --- |
| C(=N/c1nnno1)/[C@@]12CCCC[C@H]1[C@H]1N[C@H]1CC2 | 68.2 |
| O=C(/C(=N\C1CCCC1)C1CCC1)n1ncnn1 | 58.4 |
| OCc1ncnn1CC[C@@H]1CCCc2cn[nH]c21 | 5.7 |
| O=C(Nc1ccnnc1)N[C@@H]1C[C@H]2CCC[C@H]2N1 | 0.0 |

C7H7F3O3S (±0.2 kcal/mol):

| isomer | enthalpy above the lowest of these (kcal/mol) |
| --- | --- |
| O=C(O)C[C@@]1(C(F)(F)F)C[C@@H]2S[C@@H]2O1 | 0.1 |
| O=C(O)C[C@@]1(C(F)(F)F)C[C@H]2S[C@H]2O1 | 0.0 |

C11H12N2O2 (±0.2 kcal/mol):

| isomer | enthalpy above the lowest of these (kcal/mol) |
| --- | --- |
| CC(=O)N[C@@H]1NC(=O)[C@H]1c1ccccc1 | 1.3 |
| CC(=O)N[C@@H]1NC(=O)[C@@H]1c1ccccc1 | 0.0 |

C4H8O4S (±0.4 kcal/mol):

| isomer | enthalpy above the lowest of these (kcal/mol) |
| --- | --- |
| CS(=O)(=O)/C=C(\O)CO | 18.2 |
| CS(=O)(=O)[C@@H](O)CC=O | 15.4 |
| O=C(OCCO)[C@@H](O)S | 4.6 |
| C[S@@](=O)[C@H](CO)C(=O)O | 4.6 |
| CC(=O)OCS(C)(=O)=O | 4.0 |
| CS[C@@H](O)C(=O)OCO | 0.0 |

C6H11BO4 (±0.5 kcal/mol):

| isomer | enthalpy above the lowest of these (kcal/mol) |
| --- | --- |
| C#CCCOCOCB(O)O | 67.0 |
| C=C[C@@H](OC)O/C=C\B(O)O | 46.8 |
| C=C[C@@H](CO)O/C=C/B(O)O | 42.8 |
| CC(=O)CCO/C=C/B(O)O | 25.0 |
| CO[C@@H]1CC[C@H](B(O)O)C1=O | 17.0 |
| CC(=O)C[C@@H](C=O)CB(O)O | 10.3 |
| CC(=O)[C@@H](CC=O)CB(O)O | 8.5 |
| O=C1[C@@H](CO)CC[C@H]1B(O)O | 6.0 |
| C=CC[C@@H](CB(O)O)C(=O)O | 4.2 |
| C=C(C)[C@@H](CB(O)O)C(=O)O | 2.5 |
| C=C(C)C[C@@H](B(O)O)C(=O)O | 0.7 |
| CC(=O)CCC(=O)CB(O)O | 0.0 |

C7H11F (±0.4 kcal/mol):

| isomer | enthalpy above the lowest of these (kcal/mol) |
| --- | --- |
| CCC=C=CCCF | 24.2 |
| CC(C)C#CCCF | 22.4 |
| CC(C)[C@@H]1C=C(F)C1 | 16.6 |
| F[C@H]1C[C@H]2CC[C@H]2C1 | 0.0 |